Bond lengths and angles (computed, gas phase, atoms numbered as in the SMILES, hydrogens last):

CC(=O)N[C@H]1CCN[C@H]2C[C@H]3CCS[C@H](S(C)(=O)=O)[C@@H]3[C@@H]21

| bond | length (Å) |
| --- | --- |
| C1-C2 | 1.507 |
| C2=O3 | 1.224 |
| C2-N4 | 1.364 |
| N4-C5 | 1.458 |
| C5-C6 | 1.531 |
| C6-C7 | 1.527 |
| C7-N8 | 1.466 |
| N8-C9 | 1.452 |
| C9-C10 | 1.522 |
| C10-C11 | 1.530 |
| C11-C12 | 1.519 |
| C12-C13 | 1.527 |
| C13-S14 | 1.820 |
| S14-C15 | 1.814 |
| C15-S16 | 1.808 |
| S16-C17 | 1.764 |
| S16=O18 | 1.440 |
| S16=O19 | 1.435 |
| C15-C20 | 1.532 |
| C20-C21 | 1.558 |
| C21-C5 | 1.520 |
| C21-C9 | 1.526 |
| C20-C11 | 1.543 |

| angle | value (degrees) |
| --- | --- |
| C1-C2-O3 | 122.0 |
| C1-C2-N4 | 117.1 |
| O3-C2-N4 | 120.9 |
| C2-N4-C5 | 124.7 |
| N4-C5-C6 | 113.4 |
| N4-C5-C21 | 110.3 |
| C6-C5-C21 | 106.4 |
| C5-C6-C7 | 111.1 |
| C6-C7-N8 | 110.8 |
| C7-N8-C9 | 109.4 |
| N8-C9-C10 | 117.6 |
| N8-C9-C21 | 108.6 |
| C10-C9-C21 | 103.1 |
| C9-C10-C11 | 100.9 |

CC(=O)N[C@H]1CCN[C@H]2C[C@@H]3CCS[C@H](S(C)(=O)=O)[C@H]3[C@H]21

| bond | length (Å) |
| --- | --- |
| C1-C2 | 1.508 |
| C2=O3 | 1.227 |
| C2-N4 | 1.351 |
| N4-C5 | 1.456 |
| C5-C6 | 1.528 |
| C6-C7 | 1.543 |
| C7-N8 | 1.466 |
| N8-C9 | 1.464 |
| C9-C10 | 1.534 |
| C10-C11 | 1.527 |
| C11-C12 | 1.529 |
| C12-C13 | 1.533 |
| C13-S14 | 1.809 |
| S14-C15 | 1.807 |
| C15-S16 | 1.794 |
| S16-C17 | 1.764 |
| S16=O18 | 1.440 |
| S16=O19 | 1.437 |
| C15-C20 | 1.535 |
| C20-C21 | 1.543 |
| C21-C5 | 1.535 |
| C21-C9 | 1.558 |
| C20-C11 | 1.531 |

| angle | value (degrees) |
| --- | --- |
| C1-C2-O3 | 121.4 |
| C1-C2-N4 | 115.5 |
| O3-C2-N4 | 123.1 |
| C2-N4-C5 | 123.9 |
| N4-C5-C6 | 110.3 |
| N4-C5-C21 | 113.8 |
| C6-C5-C21 | 108.3 |
| C5-C6-C7 | 111.5 |
| C6-C7-N8 | 109.8 |
| C7-N8-C9 | 110.5 |
| N8-C9-C10 | 111.0 |
| N8-C9-C21 | 109.3 |
| C10-C9-C21 | 106.0 |
| C9-C10-C11 | 105.7 |

CC(=O)N[C@H]1CCN[C@H]2CC[C@H](S(C)(=O)=O)C[C@H]21

| bond | length (Å) |
| --- | --- |
| C1-C2 | 1.510 |
| C2=O3 | 1.219 |
| C2-N4 | 1.360 |
| N4-C5 | 1.451 |
| C5-C6 | 1.527 |
| C6-C7 | 1.519 |
| C7-N8 | 1.460 |
| N8-C9 | 1.462 |
| C9-C10 | 1.522 |
| C10-C11 | 1.524 |
| C11-C12 | 1.530 |
| C12-S13 | 1.795 |
| S13-C14 | 1.770 |
| S13=O15 | 1.437 |
| S13=O16 | 1.435 |
| C12-C17 | 1.532 |
| C17-C18 | 1.532 |
| C18-C5 | 1.532 |
| C18-C9 | 1.534 |

| angle | value (degrees) |
| --- | --- |
| C1-C2-O3 | 121.9 |
| C1-C2-N4 | 115.7 |
| O3-C2-N4 | 122.4 |
| C2-N4-C5 | 121.5 |
| N4-C5-C6 | 112.0 |
| N4-C5-C18 | 111.7 |
| C6-C5-C18 | 112.3 |
| C5-C6-C7 | 109.9 |
| C6-C7-N8 | 109.3 |
| C7-N8-C9 | 111.5 |
| N8-C9-C10 | 110.3 |
| N8-C9-C18 | 109.1 |
| C10-C9-C18 | 111.0 |
| C9-C10-C11 | 111.9 |

CC(=O)N[C@H]1CCN[C@@H]2CCC[C@@H]21

| bond | length (Å) |
| --- | --- |
| C1-C2 | 1.510 |
| C2=O3 | 1.220 |
| C2-N4 | 1.357 |
| N4-C5 | 1.458 |
| C5-C6 | 1.530 |
| C6-C7 | 1.518 |
| C7-N8 | 1.459 |
| N8-C9 | 1.457 |
| C9-C10 | 1.522 |
| C10-C11 | 1.539 |
| C11-C12 | 1.546 |
| C12-C13 | 1.537 |
| C13-C5 | 1.525 |
| C13-C9 | 1.533 |

| angle | value (degrees) |
| --- | --- |
| C1-C2-O3 | 122.0 |
| C1-C2-N4 | 115.7 |
| O3-C2-N4 | 122.3 |
| C2-N4-C5 | 122.0 |
| N4-C5-C6 | 110.7 |
| N4-C5-C13 | 108.8 |
| C6-C5-C13 | 111.6 |
| C5-C6-C7 | 110.8 |
| C6-C7-N8 | 108.9 |
| C7-N8-C9 | 112.2 |
| N8-C9-C10 | 109.8 |
| N8-C9-C13 | 108.9 |
| C10-C9-C13 | 102.3 |
| C9-C10-C11 | 104.4 |

CC(=O)N[C@H]1CCN[C@H]2c3cocc3[C@@]21S(=O)(=O)c1cccs1

| bond | length (Å) |
| --- | --- |
| C1-C2 | 1.508 |
| C2=O3 | 1.221 |
| C2-N4 | 1.358 |
| N4-C5 | 1.445 |
| C5-C6 | 1.552 |
| C6-C7 | 1.552 |
| C7-N8 | 1.484 |
| N8-C9 | 1.427 |
| C9-C10 | 1.530 |
| C10:C11 | 1.348 |
| C11:O12 | 1.379 |
| O12:C13 | 1.369 |
| C13:C14 | 1.349 |
| C14-C15 | 1.518 |
| C15-S16 | 1.827 |
| S16=O17 | 1.437 |
| S16=O18 | 1.438 |
| S16-C19 | 1.740 |
| C19:C20 | 1.371 |
| C20:C21 | 1.414 |
| C21:C22 | 1.371 |
| C22:S23 | 1.703 |
| C15-C5 | 1.524 |
| S23:C19 | 1.714 |
| C15-C9 | 1.574 |
| C14:C10 | 1.432 |

| angle | value (degrees) |
| --- | --- |
| C1-C2-O3 | 122.3 |
| C1-C2-N4 | 115.6 |
| O3-C2-N4 | 122.1 |
| C2-N4-C5 | 120.3 |
| N4-C5-C6 | 112.5 |
| N4-C5-C15 | 115.2 |
| C6-C5-C15 | 107.5 |
| C5-C6-C7 | 116.5 |
| C6-C7-N8 | 117.4 |
| C7-N8-C9 | 103.5 |
| N8-C9-C10 | 136.8 |
| N8-C9-C15 | 118.1 |
| C10-C9-C15 | 87.1 |
| C9-C10-C11 | 160.9 |

CC(=O)N[C@H]1CCN[C@@H]2c3cocc3[C@]12S(=O)(=O)c1cccs1

| bond | length (Å) |
| --- | --- |
| C1-C2 | 1.504 |
| C2=O3 | 1.223 |
| C2-N4 | 1.357 |
| N4-C5 | 1.446 |
| C5-C6 | 1.532 |
| C6-C7 | 1.544 |
| C7-N8 | 1.467 |
| N8-C9 | 1.441 |
| C9-C10 | 1.536 |
| C10:C11 | 1.352 |
| C11:O12 | 1.373 |
| O12:C13 | 1.370 |
| C13:C14 | 1.352 |
| C14-C15 | 1.517 |
| C15-S16 | 1.803 |
| S16=O17 | 1.434 |
| S16=O18 | 1.432 |
| S16-C19 | 1.741 |
| C19:C20 | 1.372 |
| C20:C21 | 1.416 |
| C21:C22 | 1.370 |
| C22:S23 | 1.706 |
| C15-C5 | 1.540 |
| S23:C19 | 1.716 |
| C15-C9 | 1.598 |
| C14:C10 | 1.415 |

| angle | value (degrees) |
| --- | --- |
| C1-C2-O3 | 122.2 |
| C1-C2-N4 | 115.0 |
| O3-C2-N4 | 122.8 |
| C2-N4-C5 | 122.3 |
| N4-C5-C6 | 110.1 |
| N4-C5-C15 | 112.1 |
| C6-C5-C15 | 108.4 |
| C5-C6-C7 | 112.8 |
| C6-C7-N8 | 110.9 |
| C7-N8-C9 | 113.3 |
| N8-C9-C10 | 120.6 |
| N8-C9-C15 | 110.6 |
| C10-C9-C15 | 86.2 |
| C9-C10-C11 | 159.7 |